Computed isomers of C11H22NP (gas phase, 298.15 K, machine-learned potential, ±1 kJ/mol):

isomer: ΔH relative to the lowest isomer listed (kJ/mol)
CP(C)[C@@H]1C[C@H]2CC[C@@H](N)C[C@@H]2C1: 3.2
CP(C)[C@@H]1C[C@H]2CC[C@@H](N)C[C@H]2C1: 1.4
CP(C)[C@@H]1C[C@@H]2CC[C@H](N)C[C@H]2C1: 6.3
CP(C)[C@@H]1C[C@@H]2CC[C@@H](N)C[C@H]2C1: 0.0